Reaction enthalpies from bond strengths, computed (gas phase, 298.15 K, bond dissociation enthalpies in kJ/mol, ±2 kJ/mol)

N#CC1CCC(c2ccc(C(F)(F)F)cc2)CC1 + chlorine (ClCl) → N#CC1CCC(Cl)CC1 + FC(F)(F)c1ccc(Cl)cc1
Broken: C-C in N#CC1CCC(c2ccc(C(F)(F)F)cc2)CC1 430, Cl-Cl in chlorine (ClCl) 242
Formed: C-Cl in N#CC1CCC(Cl)CC1 360, C-Cl in FC(F)(F)c1ccc(Cl)cc1 405
ΔH = 672 - 765 = -93 kJ/mol

cyanocyclohexane (N#CC1CCCCC1) + chlorine (ClCl) → N#CC1CCCCC1Cl + hydrogen chloride (Cl)
Broken: C-H in cyanocyclohexane (N#CC1CCCCC1) 420, Cl-Cl in chlorine (ClCl) 242
Formed: C-Cl in N#CC1CCCCC1Cl 357, H-Cl in hydrogen chloride (Cl) 431
ΔH = 662 - 788 = -126 kJ/mol

N#CCC1CCC(O)CC1 + water (O) → hydrogen peroxide (OO) + cyanomethylcyclohexane (N#CCC1CCCCC1)
Broken: O-C in N#CCC1CCC(O)CC1 401, O-H in water (O) 496
Formed: O-O in hydrogen peroxide (OO) 210, C-H in cyanomethylcyclohexane (N#CCC1CCCCC1) 415
ΔH = 897 - 625 = 272 kJ/mol